## Proton affinities, calculated (isolated molecules, 298.15 K, from a machine-learned potential, ±3 kJ/mol)

### CN(C)c1cc(NC(=O)n2cccn2)cc2ccccc12

ion formed                              atom  proton affinity (kJ/mol)
C[NH+](C)c1cc(NC(=O)n2cccn2)cc2ccccc12  N     959
CN(C)c1cc(NC(=O)n2ccc[nH+]2)cc2ccccc12  N     891
CN(C)c1cc(NC(=[OH+])n2cccn2)cc2ccccc12  O     889

### CN(C)c1cc([Si](C)(C)C)c2ccccc2n1

ion formed                            atom  proton affinity (kJ/mol)
CN(C)c1cc([Si](C)(C)C)c2ccccc2[nH+]1  N     1010
C[NH+](C)c1cc([Si](C)(C)C)c2ccccc2n1  N     953

### CN(C)c1cc2c[nH]nc2c(S(N)(=O)=O)n1

ion formed                             atom  proton affinity (kJ/mol)
CN(C)c1cc2c[nH]nc2c(S(N)(=O)=O)[nH+]1  N     958
C[NH+](C)c1cc2c[nH]nc2c(S(N)(=O)=O)n1  N     939
CN(C)c1cc2c[nH][nH+]c2c(S(N)(=O)=O)n1  N     932
CN(C)c1cc2c[nH]nc2c(S(N)(=O)=[OH+])n1  O     882

### CN(C)c1cc[nH]c1

ion formed           atom  proton affinity (kJ/mol)
C[NH+](C)c1cc[nH]c1  N     961

### CN(C)c1ccc(C(=O)Nc2ccc(S)c(C#N)c2)cc1

ion formed                                  atom  proton affinity (kJ/mol)
CN(C)c1ccc(C(=[OH+])Nc2ccc(S)c(C#N)c2)cc1   O     931
C[NH+](C)c1ccc(C(=O)Nc2ccc(S)c(C#N)c2)cc1   N     916
CN(C)c1ccc(C(=O)Nc2ccc(S)c(C#[NH+])c2)cc1   N     847
CN(C)c1ccc(C(=O)Nc2ccc([SH2+])c(C#N)c2)cc1  S     806

### CN(C)c1ccc2ncnc(N)c2c1

ion formed                   atom  proton affinity (kJ/mol)
CN(C)c1ccc2[nH+]cnc(N)c2c1   N     1003
CN(C)c1ccc2nc[nH+]c(N)c2c1   N     972
C[NH+](C)c1ccc2ncnc(N)c2c1   N     924
CN(C)c1ccc2ncnc([NH3+])c2c1  N     873

### CN(C)c1cccc(Cl)c1NS(=O)(=O)c1ccccn1

ion formed                               atom  proton affinity (kJ/mol)
C[NH+](C)c1cccc(Cl)c1NS(=O)(=O)c1ccccn1  N     997

### CN(C)c1cccc(NC(=O)Nc2ccccc2)c1

ion formed                          atom  proton affinity (kJ/mol)
C[NH+](C)c1cccc(NC(=O)Nc2ccccc2)c1  N     971
CN(C)c1cccc(NC(=[OH+])Nc2ccccc2)c1  O     948